Bonds broken and formed (computed, isolated molecules, 298.15 K, bond dissociation enthalpies in kJ/mol, machine-learned potential, ±2 kJ/mol):

C=C(C=CCCl)[N+](=O)[O-] + Br → ClCC=CBr + C=C[N+](=O)[O-]
Broken: C-C in C=C(C=CCCl)[N+](=O)[O-] 502.5, Br-H in Br 364.7
Formed: C-Br in ClCC=CBr 336.4, C-H in C=C[N+](=O)[O-] 488.5
ΔH = 867.2 - 824.9 = 42.3 kJ/mol

C=C(C=CCl)c1ccc(N)cc1 + S → C=C(C=CS)c1ccc(N)cc1 + Cl
Broken: C-Cl in C=C(C=CCl)c1ccc(N)cc1 398.9, S-H in S 380.5
Formed: C-S in C=C(C=CS)c1ccc(N)cc1 365.7, Cl-H in Cl 431.1
ΔH = 779.4 - 796.8 = -17.4 kJ/mol